# Computed enthalpies of isomers of C8H12O3 (gas phase, 298.15 K, machine-learned potential, ±0.2 kcal/mol)

isomer: relative enthalpy (kcal/mol)
- CC(=O)C/C(C)=C/OC(C)=O: 0.4
- CC(=O)C/C(C)=C\OC(C)=O: 0.0